Computed conformers (gas phase, atoms numbered as in the SMILES, hydrogens last, from a machine-learned potential, ±0.1 kcal/mol):

Cc1cccc([C@H](C)[C@H]2CO[C@H]3COCC[C@@H]3C2)c1

conformer,shape,energy above the lowest (kcal/mol)
1,C5-C6-C7-C8 61°; C6-C7-C9-C10 -170°; C7 on C9 axial; C13 on C12 equatorial; C16 on C17 equatorial; O11 on C12 equatorial; C18 on C17 equatorial,0.00
2,C5-C6-C7-C8 -117°; C6-C7-C9-C10 -173°; C7 on C9 axial; C13 on C12 equatorial; C16 on C17 equatorial; O11 on C12 equatorial; C18 on C17 equatorial,0.02
3,C5-C6-C7-C8 31°; C6-C7-C9-C10 -80°; C7 on C9 axial; C13 on C12 equatorial; C16 on C17 equatorial; O11 on C12 equatorial; C18 on C17 equatorial,2.19
4,C5-C6-C7-C8 30°; C6-C7-C9-C10 -80°; C7 on C9 axial; C13 on C12 equatorial; C16 on C17 equatorial; O11 on C12 equatorial; C18 on C17 equatorial,2.19
5,C5-C6-C7-C8 -151°; C6-C7-C9-C10 64°; C7 on C9 axial; C13 on C12 equatorial; C16 on C17 equatorial; O11 on C12 equatorial; C18 on C17 equatorial,3.27

Cc1cccc([C@H](C)[C@H]2CO[C@@H]3COCC[C@H]3C2)c1

conformer,shape,energy above the lowest (kcal/mol)
1,C5-C6-C7-C8 -117°; C6-C7-C9-C10 -179°; C7 on C9 equatorial; C13 on C12 equatorial; C16 on C17 equatorial; O11 on C12 equatorial; C18 on C17 equatorial,0.00
2,C5-C6-C7-C8 62°; C6-C7-C9-C10 180°; C7 on C9 equatorial; C13 on C12 equatorial; C16 on C17 equatorial; O11 on C12 equatorial; C18 on C17 equatorial,0.01
3,C5-C6-C7-C8 42°; C6-C7-C9-C10 -64°; C7 on C9 equatorial; C13 on C12 equatorial; C16 on C17 equatorial; O11 on C12 equatorial; C18 on C17 equatorial,0.82
4,C5-C6-C7-C8 -135°; C6-C7-C9-C10 -61°; C7 on C9 equatorial; C13 on C12 equatorial; C16 on C17 equatorial; O11 on C12 equatorial; C18 on C17 equatorial,0.84
5,C5-C6-C7-C8 33°; C6-C7-C9-C10 68°; C7 on C9 equatorial; C13 on C12 equatorial; C16 on C17 equatorial; O11 on C12 equatorial; C18 on C17 equatorial,1.69

Cc1cccc([C@H](C)[C@@H]2CO[C@H]3COCC[C@H]3C2)c1

conformer,shape,energy above the lowest (kcal/mol)
1,C5-C6-C7-C8 -115°; C6-C7-C9-C10 -56°; C7 on C9 equatorial; C13 on C12 equatorial; C16 on C17 axial; O11 on C12 axial; C18 on C17 equatorial,0.00
2,C5-C6-C7-C8 66°; C6-C7-C9-C10 -56°; C7 on C9 equatorial; C13 on C12 equatorial; C16 on C17 axial; O11 on C12 axial; C18 on C17 equatorial,0.05
3,C5-C6-C7-C8 -134°; C6-C7-C9-C10 63°; C7 on C9 equatorial; C13 on C12 equatorial; C16 on C17 axial; O11 on C12 axial; C18 on C17 equatorial,1.10
4,C5-C6-C7-C8 32°; C6-C7-C9-C10 -168°; C7 on C9 equatorial; C13 on C12 equatorial; C16 on C17 axial; O11 on C12 axial; C18 on C17 equatorial,1.34
5,C5-C6-C7-C8 -151°; C6-C7-C9-C10 -169°; C7 on C9 equatorial; C13 on C12 equatorial; C16 on C17 axial; O11 on C12 axial; C18 on C17 equatorial,1.38

NCc1nc(O)c[nH]1

conformer,shape,energy above the lowest (kcal/mol)
1,H9-N1-C2-C3 78°; N1-C2-C3-N4 -158°; N4-C5-O6-H13 0°,0.00
2,H9-N1-C2-C3 -57°; N1-C2-C3-N4 47°; N4-C5-O6-H13 1°,2.09
3,H9-N1-C2-C3 -164°; N1-C2-C3-N4 -157°; N4-C5-O6-H13 -179°,3.45
4,H9-N1-C2-C3 -57°; N1-C2-C3-N4 0°; N4-C5-O6-H13 179°,5.59

O/N=C/c1cccc2ncncc12

conformer,shape,energy above the lowest (kcal/mol)
1,H14-O1-N2-C3 180°; N2-C3-C4-C5 179°,0.00
2,H14-O1-N2-C3 -179°; N2-C3-C4-C5 14°,0.89

C=C[C@H](Br)CCc1cccs1

conformer,shape,energy above the lowest (kcal/mol)
1,C1-C2-C3-Br4 -115°; C2-C3-C5-C6 -176°; C3-C5-C6-C7 57°; C5-C6-C7-C8 -103°,0.00
2,C1-C2-C3-Br4 -117°; C2-C3-C5-C6 -65°; C3-C5-C6-C7 -59°; C5-C6-C7-C8 117°,0.43
3,C1-C2-C3-Br4 -116°; C2-C3-C5-C6 -66°; C3-C5-C6-C7 -65°; C5-C6-C7-C8 -66°,0.93
4,C1-C2-C3-Br4 121°; C2-C3-C5-C6 -176°; C3-C5-C6-C7 59°; C5-C6-C7-C8 76°,1.38
5,C1-C2-C3-Br4 -115°; C2-C3-C5-C6 -177°; C3-C5-C6-C7 178°; C5-C6-C7-C8 94°,1.47